**Bond strengths, computed (isolated molecules, 298.15 K, ±0.02 eV)**

OB(O)C#CCc1cn[nH]n1:

| bond | radicals formed | bond dissociation enthalpy (eV) |
| --- | --- | --- |
| B-O | [OH] + O[B]C#CCc1cn[nH]n1 | 6.358 |
| C-B | O[B]O + [C]#CCc1cn[nH]n1 | 6.246 |
| C-H | OB(O)C#CCc1[c]n[nH]n1 + [H] | 5.219 |
| O-H | [O]B(O)C#CCc1cn[nH]n1 + [H] | 5.021 |
| C-C | [C]#CB(O)O + [CH2]c1cn[nH]n1 | 4.903 |
| N-H | OB(O)C#CCC1=N[N]N=C1 + [H] | 4.760 |
| C-C | [CH2]C#CB(O)O + [c]1cn[nH]n1 | 4.219 |
| C-H | OB(O)C#C[CH]c1cn[nH]n1 + [H] | 3.499 |

OB(O)C#Cc1nc(C(F)F)ns1:

| bond | radicals formed | bond dissociation enthalpy (eV) |
| --- | --- | --- |
| B-O | [OH] + O[B]C#Cc1nc(C(F)F)ns1 | 6.421 |
| C-B | O[B]O + [C]#Cc1nc(C(F)F)ns1 | 6.309 |
| C-C | [C]#CB(O)O + FC(F)c1n[c]sn1 | 5.937 |
| O-H | [O]B(O)C#Cc1nc(C(F)F)ns1 + [H] | 5.091 |
| C-F | OB(O)C#Cc1nc([CH]F)ns1 + [F] | 4.686 |
| C-C | OB(O)C#Cc1n[c]ns1 + F[CH]F | 4.533 |
| C-H | OB(O)C#Cc1nc([C](F)F)ns1 + [H] | 4.489 |

OB(O)C(O)Cc1cn[nH]n1:

| bond | radicals formed | bond dissociation enthalpy (eV) |
| --- | --- | --- |
| B-O | [OH] + O[B]C(O)Cc1cn[nH]n1 | 6.562 |
| C-H | OB(O)C(O)Cc1[c]n[nH]n1 + [H] | 5.208 |
| O-H | [O]B(O)C(O)Cc1cn[nH]n1 + [H] | 4.998 |
| C-C | [CH2]C(O)B(O)O + [c]1cn[nH]n1 | 4.889 |
| N-H | OB(O)C(O)CC1=N[N]N=C1 + [H] | 4.663 |
| O-H | [O]C(Cc1cn[nH]n1)B(O)O + [H] | 4.547 |
| C-B | O[B]O + O[CH]Cc1cn[nH]n1 | 4.305 |
| C-O | OB(O)[CH]Cc1cn[nH]n1 + [OH] | 4.009 |
| C-H | OB(O)C(O)[CH]c1cn[nH]n1 + [H] | 3.941 |
| C-H | OB(O)[C](O)Cc1cn[nH]n1 + [H] | 3.690 |
| C-C | O[CH]B(O)O + [CH2]c1cn[nH]n1 | 3.029 |

OB(O)C(O)c1nnn[nH]1:

| bond | radicals formed | bond dissociation enthalpy (eV) |
| --- | --- | --- |
| B-O | [OH] + O[B]C(O)c1nnn[nH]1 | 6.764 |
| O-H | [O]B(O)C(O)c1nnn[nH]1 + [H] | 5.291 |
| N-H | OB(O)C(O)C1=NN=N[N]1 + [H] | 4.922 |
| C-C | O[CH]B(O)O + [c]1nnn[nH]1 | 4.560 |
| O-H | [O]C(B(O)O)c1nnn[nH]1 + [H] | 4.525 |
| C-B | O[B]O + O[CH]c1nnn[nH]1 | 4.103 |
| C-O | OB(O)[CH]c1nnn[nH]1 + [OH] | 3.511 |
| C-H | OB(O)[C](O)c1nnn[nH]1 + [H] | 3.312 |

OB(O)C(Sc1ccccc1)c1ccc2cccnc2c1C(F)F:

| bond | radicals formed | bond dissociation enthalpy (eV) |
| --- | --- | --- |
| B-O | [OH] + O[B]C(Sc1ccccc1)c1ccc2cccnc2c1C(F)F | 6.530 |
| O-H | [O]B(O)C(Sc1ccccc1)c1ccc2cccnc2c1C(F)F + [H] | 4.987 |
| C-H | OB(O)C(Sc1ccccc1)c1ccc2c[c]cnc2c1C(F)F + [H] | 4.933 |
| C-H | OB(O)C(Sc1ccccc1)c1[c]cc2cccnc2c1C(F)F + [H] | 4.928 |
| C-H | OB(O)C(Sc1[c]cccc1)c1ccc2cccnc2c1C(F)F + [H] | 4.917 |
| C-H | OB(O)C(Sc1cc[c]cc1)c1ccc2cccnc2c1C(F)F + [H] | 4.892 |
| C-H | OB(O)C(Sc1ccccc1)c1c[c]c2cccnc2c1C(F)F + [H] | 4.890 |
| C-H | OB(O)C(Sc1ccccc1)c1ccc2[c]ccnc2c1C(F)F + [H] | 4.884 |
| C-H | OB(O)C(Sc1c[c]ccc1)c1ccc2cccnc2c1C(F)F + [H] | 4.881 |
| C-F | OB(O)C(Sc1ccccc1)c1ccc2cccnc2c1[CH]F + [F] | 4.724 |
| C-C | OB(O)C(Sc1ccccc1)c1[c]c2ncccc2cc1 + F[CH]F | 4.715 |
| C-H | OB(O)C(Sc1ccccc1)c1ccc2cc[c]nc2c1C(F)F + [H] | 4.615 |
| C-H | OB(O)C(Sc1ccccc1)c1ccc2cccnc2c1[C](F)F + [H] | 4.330 |
| C-C | OB(O)[CH]Sc1ccccc1 + FC(F)c1[c]ccc2cccnc12 | 3.943 |
| C-B | O[B]O + FC(F)c1c([CH]Sc2ccccc2)ccc2cccnc12 | 3.781 |
| C-S | OB(O)C([S])c1ccc2cccnc2c1C(F)F + [c]1ccccc1 | 3.781 |
| C-H | OB(O)[C](Sc1ccccc1)c1ccc2cccnc2c1C(F)F + [H] | 3.641 |
| C-S | OB(O)[CH]c1ccc2cccnc2c1C(F)F + [S]c1ccccc1 | 2.370 |

OB(O)C1(Cl)CCC1:

| bond | radicals formed | bond dissociation enthalpy (eV) |
| --- | --- | --- |
| B-O | [OH] + O[B]C1(Cl)CCC1 | 6.466 |
| O-H | [O]B(O)C1(Cl)CCC1 + [H] | 5.007 |
| C-H | OB(O)C1(Cl)C[CH]C1 + [H] | 4.442 |
| C-B | O[B]O + Cl[C]1CCC1 | 4.401 |
| C-H | OB(O)C1(Cl)[CH]CC1 + [H] | 4.309 |
| C-Cl | OB(O)[C]1CCC1 + [Cl] | 3.531 |

OB(O)C12CCCCCCC1CNC2:

| bond | radicals formed | bond dissociation enthalpy (eV) |
| --- | --- | --- |
| B-O | [OH] + O[B]C12CCCCCCC1CNC2 | 6.304 |
| O-H | [O]B(O)C12CCCCCCC1CNC2 + [H] | 4.770 |
| C-B | O[B]O + C1CCCC2CNC[C]2CC1 | 4.157 |
| C-H | OB(O)C12CCC[CH]CCC1CNC2 + [H] | 4.152 |
| N-H | OB(O)C12CCCCCCC1C[N]C2 + [H] | 4.132 |
| C-H | OB(O)C12CCCC[CH]CC1CNC2 + [H] | 4.117 |
| C-H | OB(O)C12C[CH]CCCCC1CNC2 + [H] | 4.116 |
| C-H | OB(O)C12[CH]CCCCCC1CNC2 + [H] | 4.115 |
| C-H | OB(O)C12CCCCC[CH]C1CNC2 + [H] | 4.082 |
| C-H | OB(O)C12CC[CH]CCCC1CNC2 + [H] | 4.077 |
| C-H | OB(O)C12CCCCCC[C]1CNC2 + [H] | 3.992 |
| C-H | OB(O)C12[CH]NCC1CCCCCC2 + [H] | 3.969 |
| C-H | OB(O)C12CCCCCCC1[CH]NC2 + [H] | 3.962 |